Enthalpies of isomers (calculated, gas phase, 298.15 K, from a machine-learned potential, ±0.2 kcal/mol)

C10H11FO2:

| isomer | ΔH relative to the lowest isomer listed (kcal/mol) |
| --- | --- |
| O/C(=C/CF)COc1ccccc1 | 1.3 |
| O/C(=C\CF)COc1ccccc1 | 0.0 |

C13H23NO3:

| isomer | ΔH relative to the lowest isomer listed (kcal/mol) |
| --- | --- |
| OCC[C@@H]1CC[C@@H]2[C@H](C[C@@H](/C=N\O)C1)C[C@H]2O | 2.7 |
| OCC[C@@H]1CC[C@@H]2[C@H](C[C@H](/C=N/O)C1)C[C@H]2O | 2.0 |
| OCC[C@@H]1CC[C@@H]2[C@@H](C[C@@H](/C=N\O)C1)C[C@@H]2O | 1.0 |
| OCC[C@@H]1CC[C@@H]2[C@@H](C[C@@H](/C=N/O)C1)C[C@H]2O | 0.0 |